Computed effects of one substituent (gas phase, 298.15 K, from a machine-learned potential, ±2 kJ/mol)

Bond dissociation enthalpy

substituent: molecule, product, bond dissociation enthalpy (kJ/mol)
trimethylsilyl: C[Si](C)(C)CC(C(=O)O)C(=O)O, C[Si](C)(C)C[C](C(=O)O)C(=O)O + [H], 341.8
tert-butyl: CC(C)(C)CC(C(=O)O)C(=O)O, CC(C)(C)C[C](C(=O)O)C(=O)O + [H], 363.1
H: CC(C(=O)O)C(=O)O, C[C](C(=O)O)C(=O)O + [H], 365.1
phenyl: O=C(O)C(Cc1ccccc1)C(=O)O, O=C(O)[C](Cc1ccccc1)C(=O)O + [H], 369.3
vinyl: C=CCC(C(=O)O)C(=O)O, C=CC[C](C(=O)O)C(=O)O + [H], 370.3
cyanomethyl: N#CCCC(C(=O)O)C(=O)O, N#CCC[C](C(=O)O)C(=O)O + [H], 371.1
hydroxy: O=C(O)C(CO)C(=O)O, O=C(O)[C](CO)C(=O)O + [H], 380.4
cyano: N#CCC(C(=O)O)C(=O)O, N#CC[C](C(=O)O)C(=O)O + [H], 381.1
fluoro: O=C(O)C(CF)C(=O)O, O=C(O)[C](CF)C(=O)O + [H], 385.6

Deprotonation enthalpy

substituent: molecule, product, deprotonation enthalpy (kJ/mol)
nitro: O=[N+]([O-])C1CCCCN1, O=[N+]([O-])[C-]1CCCCN1, 1491.7
formyl: O=CC1CCCCN1, O=C[C-]1CCCCN1, 1505.9
acetyl: CC(=O)C1CCCCN1, CC(=O)[C-]1CCCCN1, 1525.1
carboxy: O=C(O)C1CCCCN1, O=C(O)[C-]1CCCCN1, 1538.6
methoxycarbonyl: COC(=O)C1CCCCN1, COC(=O)[C-]1CCCCN1, 1551.2
methylsulfonyl: CS(=O)(=O)C1CCCCN1, CS(=O)(=O)[C-]1CCCCN1, 1559.3
carbamoyl: NC(=O)C1CCCCN1, NC(=O)[C-]1CCCCN1, 1570.4
cyano: N#CC1CCCCN1, N#C[C-]1CCCCN1, 1572.7

Proton affinity

substituent: molecule, product, proton affinity (kJ/mol)
cyano: N#Cc1cnccn1, N#Cc1c[nH+]ccn1, 823.9
trifluoromethyl: FC(F)(F)c1cnccn1, FC(F)(F)c1c[nH+]ccn1, 840.3
methylsulfonyl: CS(=O)(=O)c1cnccn1, CS(=O)(=O)c1c[nH+]ccn1, 849.7
carboxy: O=C(O)c1cnccn1, O=C(O)c1c[nH+]ccn1, 853.8
chloro: Clc1cnccn1, Clc1c[nH+]ccn1, 856.1
formyl: O=Cc1cnccn1, O=Cc1c[nH+]ccn1, 856.6
bromo: Brc1cnccn1, Brc1c[nH+]ccn1, 858.6
acetyl: CC(=O)c1cnccn1, CC(=O)c1c[nH+]ccn1, 872.0
ethynyl: C#Cc1cnccn1, C#Cc1c[nH+]ccn1, 874.3
methoxycarbonyl: COC(=O)c1cnccn1, COC(=O)c1c[nH+]ccn1, 875.5
hydroxy: Oc1cnccn1, Oc1c[nH+]ccn1, 882.6
vinyl: C=Cc1cnccn1, C=Cc1c[nH+]ccn1, 893.7
hydroxymethyl: OCc1cnccn1, OCc1c[nH+]ccn1, 896.6
ethyl: CCc1cnccn1, CCc1c[nH+]ccn1, 897.2
methylthio: CSc1cnccn1, CSc1c[nH+]ccn1, 898.1
methoxy: COc1cnccn1, COc1c[nH+]ccn1, 898.6
isopropyl: CC(C)c1cnccn1, CC(C)c1c[nH+]ccn1, 900.3
cyclopropyl: c1cnc(C2CC2)cn1, c1c[nH+]cc(C2CC2)n1, 905.4
benzyl: c1ccc(Cc2cnccn2)cc1, c1ccc(Cc2c[nH+]ccn2)cc1, 908.7
aminomethyl: NCc1cnccn1, NCc1c[nH+]ccn1, 911.8